Calculated positions (Å), relaxed molecules. Atoms in the order of the SMILES, hydrogens last

16
C5H9NO
O -2.10 1.08 2.03
N -1.96 -0.06 1.65
C -0.56 -0.53 1.66
C -0.18 -0.96 0.25
C -0.14 0.19 -0.71
C 0.77 0.12 -1.91
C 1.10 1.05 -0.77
H -0.54 -1.38 2.34
H 0.08 0.27 2.04
H -0.89 -1.72 -0.09
H 0.80 -1.44 0.29
H -1.08 0.71 -0.86
H 1.37 -0.77 -2.02
H 0.42 0.56 -2.83
H 0.99 2.11 -0.92
H 1.92 0.76 -0.13

Bonds of each atom but hydrogen, with their lengths:
O1: N2 1.21
N2: O1 1.21, C3 1.48
C3: N2 1.48, C4 1.52, H8 1.09, H9 1.09
C4: C3 1.52, C5 1.50, H10 1.09, H11 1.09
C5: C4 1.50, C6 1.51, C7 1.51, H12 1.08
C6: C5 1.51, C7 1.51, H13 1.08, H14 1.08
C7: C5 1.51, C6 1.51, H15 1.08, H16 1.08

Double bond: O1=N2

SMILES: O=NCCC1CC1


28
C12H10N2O4
O -2.93 -2.63 -3.33
N -1.72 -2.77 -3.36
O -1.12 -3.51 -4.13
C -0.91 -2.00 -2.40
C -1.56 -1.13 -1.53
C -0.80 -0.41 -0.63
C 0.59 -0.56 -0.60
C 1.41 0.24 0.41
C 1.06 -0.17 1.81
C 0.56 0.66 2.72
C 0.31 2.11 2.45
N -1.19 2.35 2.62
O -1.93 1.92 1.75
O -1.54 2.94 3.62
C 0.73 2.55 1.08
C 1.23 1.71 0.18
C 1.21 -1.44 -1.48
C 0.46 -2.17 -2.39
H -2.63 -1.04 -1.57
H -1.28 0.28 0.06
H 2.46 -0.01 0.23
H 1.22 -1.21 2.06
H 0.32 0.30 3.71
H 0.74 2.73 3.22
H 0.61 3.60 0.85
H 1.52 2.09 -0.79
H 2.28 -1.55 -1.46
H 0.92 -2.86 -3.09

Bonds of each atom but hydrogen, with their lengths:
O1: N2 1.22
N2: O1 1.22, O3 1.22, C4 1.47
O3: N2 1.22
C4: N2 1.47, C5 1.39, C18 1.38
C5: C4 1.39, C6 1.38, H19 1.07
C6: C5 1.38, C7 1.40, H20 1.09
C7: C6 1.40, C8 1.53, C17 1.39
C8: C7 1.53, C9 1.50, C16 1.50, H21 1.09
C9: C8 1.50, C10 1.33, H22 1.08
C10: C9 1.33, C11 1.50, H23 1.08
C11: C10 1.50, N12 1.53, C15 1.50, H24 1.08
N12: C11 1.53, O13 1.22, O14 1.21
O13: N12 1.22
O14: N12 1.21
C15: C11 1.50, C16 1.33, H25 1.08
C16: C8 1.50, C15 1.33, H26 1.08
C17: C7 1.39, C18 1.39, H27 1.08
C18: C4 1.38, C17 1.39, H28 1.09

Double bonds: O1=N2, C9=C10, N12=O13, C15=C16
Aromatic bonds: C4:C5, C4:C18, C5:C6, C6:C7, C7:C17, C17:C18

C11 [C@H]: H24, N12, C15 anticlockwise seen from C10

SMILES: O=[N+]([O-])c1ccc([C@@H]2C=C[C@H]([N+](=O)[O-])C=C2)cc1